Computed electron affinities of radicals (isolated molecules, 298.15 K, ±3 kJ/mol):

radical: anion | electron affinity (kJ/mol)
- CSC([CH]C(C)=O)CCCc1ccccc1: CSC([CH-]C(C)=O)CCCc1ccccc1 | 209
- [CH2]C(=O)CC(CCCc1ccccc1)SC: [CH2-]C(=O)CC(CCCc1ccccc1)SC | 231
- COC(=O)[CH]CC(C)C(=O)O: COC(=O)[CH-]CC(C)C(=O)O | 234
- COC(=O)CC[C](C)C(=O)O: COC(=O)CC[C-](C)C(=O)O | 160
- COC(=O)CCC(C)C([O])=O: COC(=O)CCC(C)C(=O)[O-] | 341
- [CH2]C(=O)OC1CC(C(C)=O)OC1=O: [CH2-]C(=O)OC1CC(C(C)=O)OC1=O | 238
- CC(=O)O[C]1CC(C(C)=O)OC1=O: CC(=O)O[C-]1CC(C(C)=O)OC1=O | 212
- CC(=O)OC1C[C](C(C)=O)OC1=O: CC(=O)OC1C[C-](C(C)=O)OC1=O | 194
- [CH2]C(=O)C1CC(OC(C)=O)C(=O)O1: [CH2-]C(=O)C1CC(OC(C)=O)C(=O)O1 | 251
- O=C[CH]OCC=O: O=C[CH-]OCC=O | 188
- [CH2]C(=O)NCNc1cccc(NC(C)=O)c1: [CH2-]C(=O)NCNc1cccc(NC(C)=O)c1 | 199
- CC(=O)[N]CNc1cccc(NC(C)=O)c1: CC(=O)[N-]CNc1cccc(NC(C)=O)c1 | 321
- CC(=O)NC[N]c1cccc(NC(C)=O)c1: CC(=O)NC[N-]c1cccc(NC(C)=O)c1 | 216
- CC(=O)[N]c1cccc(NCNC(C)=O)c1: CC(=O)[N-]c1cccc(NCNC(C)=O)c1 | 276
- [CH2]C(=O)Nc1cccc(NCNC(C)=O)c1: [CH2-]C(=O)Nc1cccc(NCNC(C)=O)c1 | 222
- [O]CCC1OCCO1: [O-]CCC1OCCO1 | 192
- CC(C)(C)[CH]C(=O)Nc1cccc(Cl)c1: CC(C)(C)[CH-]C(=O)Nc1cccc(Cl)c1 | 201
- CC(C)(C)CC(=O)[N]c1cccc(Cl)c1: CC(C)(C)CC(=O)[N-]c1cccc(Cl)c1 | 291
- C=Cc1csc([S])n1: C=Cc1csc([S-])n1 | 271
- [CH2]C(=O)Nc1cccc(C)c1NC(C)=O: [CH2-]C(=O)Nc1cccc(C)c1NC(C)=O | 233
- CC(=O)[N]c1cccc(C)c1NC(C)=O: CC(=O)[N-]c1cccc(C)c1NC(C)=O | 301
- CC(=O)[N]c1c(C)cccc1NC(C)=O: CC(=O)[N-]c1c(C)cccc1NC(C)=O | 292
- [CH2]C(=O)Nc1c(C)cccc1NC(C)=O: [CH2-]C(=O)Nc1c(C)cccc1NC(C)=O | 236
- [NH]Cc1cccc(C(=O)NCF)c1: [NH-]Cc1cccc(C(=O)NCF)c1 | 143
- NCc1cccc(C(=O)[N]CF)c1: NCc1cccc(C(=O)[N-]CF)c1 | 323